Computed conformers (gas phase, atoms numbered as in the SMILES, hydrogens last, ±0.004 eV)

**CCCO/C=C\C(C)=O**

conformer,shape,relative energy (eV)
1,C1-C2-C3-O4 -62°; C2-C3-O4-C5 -178°; C3-O4-C5-C6 -176°; C5-C6-C7-C8 0°,0.000
2,C1-C2-C3-O4 63°; C2-C3-O4-C5 -178°; C3-O4-C5-C6 -179°; C5-C6-C7-C8 0°,0.000
3,C1-C2-C3-O4 -59°; C2-C3-O4-C5 -77°; C3-O4-C5-C6 168°; C5-C6-C7-C8 0°,0.004
4,C1-C2-C3-O4 -179°; C2-C3-O4-C5 -177°; C3-O4-C5-C6 -176°; C5-C6-C7-C8 0°,0.013
5,C1-C2-C3-O4 -178°; C2-C3-O4-C5 -79°; C3-O4-C5-C6 171°; C5-C6-C7-C8 -1°,0.016

**CCCO/C=C\C(C)C**

conformer,shape,relative energy (eV)
1,C1-C2-C3-O4 -57°; C2-C3-O4-C5 -71°; C3-O4-C5-C6 154°; C5-C6-C7-C8 112°,0.000
2,C1-C2-C3-O4 58°; C2-C3-O4-C5 73°; C3-O4-C5-C6 -152°; C5-C6-C7-C8 -116°,0.000
3,C1-C2-C3-O4 63°; C2-C3-O4-C5 -178°; C3-O4-C5-C6 -173°; C5-C6-C7-C8 -121°,0.007
4,C1-C2-C3-O4 179°; C2-C3-O4-C5 177°; C3-O4-C5-C6 168°; C5-C6-C7-C8 123°,0.017
5,C1-C2-C3-O4 -179°; C2-C3-O4-C5 -76°; C3-O4-C5-C6 155°; C5-C6-C7-C8 118°,0.022

**CCCO/C=C\CC#N**

conformer,shape,relative energy (eV)
1,C1-C2-C3-O4 59°; C2-C3-O4-C5 71°; C3-O4-C5-C6 -154°; C5-C6-C7-C8 121°,0.000
2,C1-C2-C3-O4 -64°; C2-C3-O4-C5 175°; C3-O4-C5-C6 169°; C5-C6-C7-C8 -126°,0.007
3,C1-C2-C3-O4 -63°; C2-C3-O4-C5 175°; C3-O4-C5-C6 179°; C5-C6-C7-C8 117°,0.008
4,C1-C2-C3-O4 -180°; C2-C3-O4-C5 -177°; C3-O4-C5-C6 -169°; C5-C6-C7-C8 126°,0.013
5,C1-C2-C3-O4 -178°; C2-C3-O4-C5 -75°; C3-O4-C5-C6 161°; C5-C6-C7-C8 -126°,0.014

**CCCO/C=C/CC(C)=O**

conformer,shape,relative energy (eV)
1,C1-C2-C3-O4 -64°; C2-C3-O4-C5 -179°; C3-O4-C5-C6 0°; C5-C6-C7-C8 116°; C6-C7-C8-C9 -84°,0.000
2,C1-C2-C3-O4 63°; C2-C3-O4-C5 -178°; C3-O4-C5-C6 0°; C5-C6-C7-C8 115°; C6-C7-C8-C9 -85°,0.001

**CCCO/C=C/CCO**

conformer,shape,relative energy (eV)
1,C1-C2-C3-O4 -63°; C2-C3-O4-C5 179°; C3-O4-C5-C6 0°; C5-C6-C7-C8 -120°; C6-C7-C8-O9 -64°,0.000
2,C1-C2-C3-O4 -63°; C2-C3-O4-C5 180°; C3-O4-C5-C6 0°; C5-C6-C7-C8 -114°; C6-C7-C8-O9 -177°,0.005
3,C1-C2-C3-O4 -180°; C2-C3-O4-C5 180°; C3-O4-C5-C6 -1°; C5-C6-C7-C8 -114°; C6-C7-C8-O9 -175°,0.011
4,C1-C2-C3-O4 -59°; C2-C3-O4-C5 -73°; C3-O4-C5-C6 157°; C5-C6-C7-C8 -108°; C6-C7-C8-O9 62°,0.015
5,C1-C2-C3-O4 179°; C2-C3-O4-C5 -179°; C3-O4-C5-C6 -1°; C5-C6-C7-C8 -125°; C6-C7-C8-O9 -61°,0.016

**CCCO/C=C\CCO**

conformer,shape,relative energy (eV)
1,C1-C2-C3-O4 -61°; C2-C3-O4-C5 -176°; C3-O4-C5-C6 -160°; C5-C6-C7-C8 -80°; C6-C7-C8-O9 74°,0.000
2,C1-C2-C3-O4 -59°; C2-C3-O4-C5 -72°; C3-O4-C5-C6 156°; C5-C6-C7-C8 82°; C6-C7-C8-O9 -73°,0.005
3,C1-C2-C3-O4 65°; C2-C3-O4-C5 -173°; C3-O4-C5-C6 -160°; C5-C6-C7-C8 6°; C6-C7-C8-O9 -70°,0.008
4,C1-C2-C3-O4 178°; C2-C3-O4-C5 76°; C3-O4-C5-C6 -166°; C5-C6-C7-C8 -7°; C6-C7-C8-O9 69°,0.030
5,C1-C2-C3-O4 62°; C2-C3-O4-C5 -179°; C3-O4-C5-C6 -179°; C5-C6-C7-C8 -78°; C6-C7-C8-O9 -59°,0.034